Electron affinities of radicals, calculated (gas phase, 298.15 K, machine-learned potential, ±0.02 eV)

radical	anion	electron affinity (eV)
FC1=C(C(F)F)C=N[N]1	Fc1[n-]ncc1C(F)F	3.679